# Reaction enthalpies from bond strengths, calculated (isolated molecules, 298.15 K, bond dissociation enthalpies in kcal/mol, machine-learned potential, ±0.6 kcal/mol)

CC(=O)C=Cc1ccc(Cl)cc1 + chloromethane, CCl → methane, C + CC(=O)C=Cc1ccc(Cl)cc1Cl; broken H-C in CC(=O)C=Cc1ccc(Cl)cc1 112.5, C-Cl in chloromethane, CCl 83.6; formed H-C in methane, C 104.7, C-Cl in CC(=O)C=Cc1ccc(Cl)cc1Cl 95.3; ΔH 196.1 - 200.0 = -3.9 kcal/mol